Vibrations, computed (isolated molecules, harmonic)

C=CO[C@H](Cl)/C=C\C=O, C6H7ClO2:

Harmonic vibrations (cm^-1): 40, 81, 96, 144, 163, 218, 243, 355, 391, 431, 456, 618, 665, 708, 785, 834, 864, 933, 972, 984, 1007, 1023, 1054, 1120, 1221, 1242, 1294, 1338, 1362, 1430, 1445, 1450, 1679, 1685, 1753, 2959, 3153, 3176, 3181, 3194, 3225, 3276
Zero-point energy: 74.7 kcal/mol
Entropy at 298.15 K (vibrations below 60 cm^-1 counted as 60): 408.9 J/(mol K)
Rotational constants (GHz): 2.036, 0.886, 0.848

C=CO[C@H](Cl)/C=C/CC, C7H11ClO:

Harmonic vibrations (cm^-1): 53, 68, 94, 141, 172, 197, 214, 275, 313, 377, 385, 447, 560, 648, 697, 710, 764, 854, 855, 904, 967, 986, 993, 1028, 1044, 1111, 1118, 1185, 1218, 1251, 1299, 1307, 1332, 1360, 1382, 1397, 1425, 1447, 1482, 1509, 1516, 1683, 1728, 3026, 3044, 3054, 3094, 3118, 3125, 3136, 3182, 3194, 3222, 3277
Zero-point energy: 104.3 kcal/mol
Entropy at 298.15 K (vibrations below 60 cm^-1 counted as 60): 425.3 J/(mol K)
Rotational constants (GHz): 2.513, 0.642, 0.571

C=CO[C@H](Cl)/C=C\CC, C7H11ClO:

Harmonic vibrations (cm^-1): 22, 44, 96, 134, 168, 184, 230, 279, 324, 372, 424, 508, 570, 629, 688, 710, 792, 807, 857, 887, 964, 986, 996, 1024, 1039, 1096, 1106, 1177, 1222, 1257, 1280, 1300, 1335, 1359, 1376, 1413, 1444, 1451, 1494, 1506, 1516, 1683, 1716, 3040, 3041, 3088, 3108, 3120, 3126, 3151, 3181, 3193, 3223, 3276
Zero-point energy: 104.4 kcal/mol
Entropy at 298.15 K (vibrations below 60 cm^-1 counted as 60): 424.3 J/(mol K)
Rotational constants (GHz): 2.327, 0.748, 0.683

C=CO[C@H](Cl)/C=C/CO, C6H9ClO2:

Harmonic vibrations (cm^-1): 41, 82, 93, 127, 165, 179, 256, 305, 330, 353, 410, 486, 539, 633, 702, 717, 846, 858, 944, 972, 985, 995, 1031, 1065, 1122, 1170, 1210, 1219, 1259, 1307, 1318, 1358, 1365, 1402, 1424, 1448, 1513, 1684, 1727, 3029, 3093, 3101, 3155, 3176, 3182, 3225, 3277, 3834
Zero-point energy: 89.6 kcal/mol
Entropy at 298.15 K (vibrations below 60 cm^-1 counted as 60): 422.2 J/(mol K)
Rotational constants (GHz): 2.704, 0.597, 0.527

C=CO[C@H](Cl)/C=C/Cl, C5H6Cl2O:

Harmonic vibrations (cm^-1): 65, 117, 130, 161, 171, 250, 291, 368, 394, 566, 663, 698, 718, 829, 861, 863, 957, 983, 986, 995, 1138, 1222, 1255, 1279, 1314, 1363, 1394, 1447, 1681, 1690, 3078, 3184, 3209, 3227, 3244, 3279
Zero-point energy: 63.0 kcal/mol
Entropy at 298.15 K (vibrations below 60 cm^-1 counted as 60): 394.9 J/(mol K)
Rotational constants (GHz): 2.742, 0.656, 0.550